## Bonds broken and formed, computed (isolated molecules, 298.15 K, bond dissociation enthalpies in kJ/mol, ±2 kJ/mol)

C=CCCC(O)OC + BrBr -> COC(O)CCBr + C=CBr; broken C-C in C=CCCC(O)OC 420.2, Br-Br in BrBr 192.5; formed C-Br in COC(O)CCBr 297.7, C-Br in C=CBr 333.9; ΔH 612.7 - 631.6 = -18.9 kJ/mol

C=CCCC(O)[Si](C)(C)C + ClCl -> C=CCCC(O)[Si](C)(C)CCl + Cl; broken C-H in C=CCCC(O)[Si](C)(C)C 419.3, Cl-Cl in ClCl 242.0; formed C-Cl in C=CCCC(O)[Si](C)(C)CCl 341.5, H-Cl in Cl 431.1; ΔH 661.3 - 772.6 = -111.3 kJ/mol

CC(=O)C(C)O + BrBr -> Br + CC(O)C(=O)CBr; broken H-C in CC(=O)C(C)O 403.3, Br-Br in BrBr 192.5; formed H-Br in Br 364.7, C-Br in CC(O)C(=O)CBr 258.1; ΔH 595.8 - 622.8 = -27.0 kJ/mol

CC(=O)C(O)CC=O + OO -> CC(=O)C(O)CC(=O)O + O; broken C-H in CC(=O)C(O)CC=O 377.5, O-O in OO 209.5; formed C-O in CC(=O)C(O)CC(=O)O 462.5, H-O in O 496.4; ΔH 587.0 - 958.9 = -371.9 kJ/mol

CC(=O)C(O)CCCl + C -> CC(C)=O + OCCCCl; broken C-C in CC(=O)C(O)CCCl 341.7, C-H in C 438.0; formed C-C in CC(C)=O 352.2, C-H in OCCCCl 397.4; ΔH 779.7 - 749.6 = 30.1 kJ/mol

CC(=O)C(O)CO + F -> CC(=O)C(O)F + CO; broken C-C in CC(=O)C(O)CO 297.7, F-H in F 570.3; formed C-F in CC(=O)C(O)F 416.3, C-H in CO 401.6; ΔH 868.0 - 817.9 = 50.1 kJ/mol

CC(=O)C(O)Cc1ccccc1 + CCl -> C + CC(=O)C(O)C(Cl)c1ccccc1; broken H-C in CC(=O)C(O)Cc1ccccc1 371.9, C-Cl in CCl 349.7; formed H-C in C 438.0, C-Cl in CC(=O)C(O)C(Cl)c1ccccc1 299.3; ΔH 721.6 - 737.3 = -15.7 kJ/mol

CC(=O)CC(C)O + OO -> O + CC(=O)CC(C)(O)O; broken H-C in CC(=O)CC(C)O 391.3, O-O in OO 209.5; formed H-O in O 496.4, C-O in CC(=O)CC(C)(O)O 416.6; ΔH 600.8 - 913.0 = -312.2 kJ/mol

CC(=O)CC(O)B(O)O + N -> NC(=O)CC(O)B(O)O + C; broken C-C in CC(=O)CC(O)B(O)O 358.9, N-H in N 448.6; formed C-N in NC(=O)CC(O)B(O)O 418.7, C-H in C 438.0; ΔH 807.5 - 856.7 = -49.2 kJ/mol

CC(=O)CC(O)C(C)(C)C + BrBr -> CC(C)(C)Br + CC(=O)CC(O)Br; broken C-C in CC(=O)CC(O)C(C)(C)C 346.1, Br-Br in BrBr 192.5; formed C-Br in CC(C)(C)Br 297.3, C-Br in CC(=O)CC(O)Br 288.8; ΔH 538.6 - 586.1 = -47.5 kJ/mol